Bond strengths (calculated, isolated molecules, 298.15 K, ±0.02 eV)

**OCC1CNC(NO)C1**

| bond | radicals formed | bond dissociation enthalpy (eV) |
| --- | --- | --- |
| O-H | [O]CC1CNC(NO)C1 + [H] | 4.666 |
| C-H | OC[C]1CNC(NO)C1 + [H] | 4.294 |
| C-H | OCC1[CH]C(NO)NC1 + [H] | 4.290 |
| N-H | OCC1C[N]C(NO)C1 + [H] | 4.263 |
| C-O | [OH] + [CH2]C1CNC(NO)C1 | 4.191 |
| C-H | O[CH]C1CNC(NO)C1 + [H] | 4.094 |
| C-H | OCC1CN[C](NO)C1 + [H] | 4.043 |
| C-H | OCC1[CH]NC(NO)C1 + [H] | 3.971 |
| C-C | [CH2]O + ONC1C[CH]CN1 | 3.758 |
| N-H | OCC1CNC([N]O)C1 + [H] | 3.587 |
| O-H | [O]NC1CC(CO)CN1 + [H] | 3.305 |
| C-N | OCC1C[CH]NC1 + [NH]O | 2.967 |
| N-O | [NH]C1CC(CO)CN1 + [OH] | 2.766 |

**OCC1COCC1Cl**

| bond | radicals formed | bond dissociation enthalpy (eV) |
| --- | --- | --- |
| O-H | [O]CC1COCC1Cl + [H] | 4.602 |
| C-H | OCC1COC[C]1Cl + [H] | 4.189 |
| C-H | OC[C]1COCC1Cl + [H] | 4.155 |
| C-O | [OH] + [CH2]C1COCC1Cl | 4.121 |
| C-H | OCC1[CH]OCC1Cl + [H] | 4.107 |
| C-H | O[CH]C1COCC1Cl + [H] | 4.070 |
| C-H | OCC1CO[CH]C1Cl + [H] | 3.928 |
| C-C | [CH2]O + ClC1[CH]COC1 | 3.723 |
| C-Cl | OCC1[CH]COC1 + [Cl] | 3.618 |